Molecules relaxed and distorted: calculated positions (bohr); atoms in the order of the SMILES, hydrogens last

# Cl[C@@H]1COO1

Relaxed:
8
positions
Cl -0.438 3.246 2.408
C 0.421 0.196 1.285
C 0.130 -0.144 -1.528
O -2.149 -1.583 -1.052
O -1.488 -1.634 1.690
H 2.181 -0.303 2.208
H -0.241 1.541 -2.633
H 1.586 -1.323 -2.378

0.0526 hartree higher:
8
positions
Cl -0.612 3.446 2.496
C 0.344 0.216 1.119
C -0.110 -0.118 -1.534
O -2.197 -1.598 -0.881
O -1.377 -1.383 1.556
H 2.140 -0.228 2.143
H -0.058 1.605 -2.730
H 1.734 -1.276 -2.402

# COC[C@@H](O)/C=C/C(=O)OC(F)(F)F

0.0562 hartree higher:
23
positions
C 6.836 4.003 -2.575
O 5.322 1.916 -3.102
C 2.925 2.111 -1.864
C 1.264 -0.239 -2.208
O 2.700 -2.279 -1.578
C -1.177 -0.093 -0.937
C -1.938 -1.824 0.718
C -4.313 -1.549 1.821
O -5.898 0.137 1.559
O -4.801 -3.385 3.544
C -7.042 -3.665 4.957
F -8.903 -3.815 3.112
F -6.882 -5.686 6.365
F -7.500 -1.466 6.267
H 8.606 3.645 -3.717
H 7.084 4.204 -0.768
H 6.087 5.769 -3.289
H 1.913 3.831 -2.496
H 3.197 2.299 0.221
H 1.153 -0.352 -4.374
H 4.499 -2.095 -2.165
H -2.403 1.463 -1.489
H -0.782 -3.291 1.294

Relaxed:
23
positions
C 6.841 3.986 -2.604
O 5.192 1.937 -3.062
C 2.878 2.213 -1.776
C 1.390 -0.190 -2.268
O 2.761 -2.313 -1.432
C -1.108 -0.098 -0.977
C -1.865 -1.777 0.743
C -4.382 -1.495 1.887
O -5.900 0.131 1.510
O -4.788 -3.477 3.560
C -7.036 -3.551 4.832
F -8.990 -3.743 3.286
F -6.972 -5.583 6.283
F -7.357 -1.544 6.290
H 8.566 3.626 -3.655
H 7.279 4.147 -0.593
H 6.006 5.761 -3.252
H 1.842 3.866 -2.470
H 3.198 2.427 0.260
H 1.059 -0.308 -4.314
H 4.453 -2.101 -2.064
H -2.369 1.431 -1.496
H -0.698 -3.347 1.314

# N#CC/C=C\c1cccc(CCl)c1

0.0155 hartree higher:
23
positions
N -2.989 4.338 5.623
C -3.205 2.233 4.777
C -3.419 -0.289 3.817
C -4.990 -0.336 1.448
C -3.954 -0.605 -0.886
C -1.292 -0.793 -1.585
C -0.442 -2.385 -3.491
C 2.109 -2.491 -4.148
C 3.853 -1.055 -2.941
C 3.073 0.687 -1.054
C 5.015 2.339 0.312
Cl 5.995 0.841 3.183
C 0.557 0.795 -0.339
H -4.429 -1.471 5.287
H -1.541 -1.101 3.630
H -6.946 -0.330 1.596
H -5.225 -0.791 -2.512
H -1.797 -3.563 -4.423
H 2.679 -3.840 -5.664
H 5.832 -1.107 -3.434
H 4.202 4.145 0.811
H 6.628 2.581 -0.891
H -0.080 2.184 0.975

Relaxed:
23
positions
N -2.970 4.324 5.525
C -3.180 2.266 4.817
C -3.434 -0.315 3.844
C -4.914 -0.391 1.414
C -3.930 -0.612 -0.904
C -1.233 -0.713 -1.576
C -0.441 -2.360 -3.487
C 2.091 -2.518 -4.151
C 3.870 -1.018 -2.930
C 3.111 0.666 -1.059
C 4.999 2.283 0.276
Cl 6.001 0.815 3.174
C 0.564 0.821 -0.407
H -4.386 -1.441 5.281
H -1.543 -1.088 3.586
H -6.947 -0.307 1.606
H -5.243 -0.787 -2.468
H -1.824 -3.528 -4.439
H 2.680 -3.806 -5.624
H 5.847 -1.145 -3.439
H 4.210 4.101 0.806
H 6.695 2.560 -0.841
H -0.015 2.197 0.991

# CCC(=C=O)CC(=O)O

Relaxed:
17
positions
C 1.815 -2.991 -3.194
C 0.713 -0.538 -2.177
C -0.802 -0.871 0.217
C -1.067 -3.114 1.252
O -1.321 -5.104 2.161
C -1.982 1.375 1.478
C -0.064 3.187 2.579
O 2.177 2.868 2.703
O -1.214 5.292 3.449
H 2.889 -2.643 -4.912
H 0.331 -4.349 -3.634
H 3.084 -3.850 -1.817
H 2.233 0.802 -1.793
H -0.508 0.324 -3.606
H -3.245 0.825 3.010
H -3.142 2.441 0.144
H 0.105 6.345 4.138

0.1799 hartree higher:
17
positions
C 1.570 -2.920 -2.999
C 0.671 -0.593 -2.173
C -0.864 -0.881 0.467
C -1.006 -3.267 1.191
O -1.245 -5.132 2.308
C -1.759 1.256 1.366
C -0.112 3.218 2.757
O 1.988 2.796 2.820
O -1.019 5.240 3.397
H 2.758 -2.403 -4.908
H 0.037 -4.306 -3.662
H 2.795 -4.401 -2.288
H 1.830 0.474 -1.397
H -0.562 0.159 -3.966
H -3.167 0.735 2.787
H -3.060 2.507 0.175
H 0.111 6.107 4.090

# CC[C@@H](CC=O)CCN

Relaxed:
24
positions
C 4.299 0.668 2.549
C 2.015 -1.078 2.465
C 0.380 -0.747 0.101
C -1.418 -2.981 -0.165
C -0.192 -5.407 -0.991
O 1.990 -5.617 -1.623
C -1.086 1.741 0.161
C -2.172 2.519 -2.380
N -3.572 4.886 -2.122
H 5.432 0.315 4.229
H 3.756 2.653 2.575
H 5.499 0.362 0.903
H 2.679 -3.028 2.544
H 0.830 -0.778 4.133
H 1.637 -0.749 -1.541
H -2.917 -2.613 -1.542
H -2.403 -3.349 1.619
H -1.455 -7.072 -1.027
H 0.163 3.254 0.804
H -2.620 1.622 1.540
H -0.627 2.617 -3.762
H -3.495 1.094 -3.066
H -4.331 5.400 -3.797
H -2.384 6.291 -1.607

0.0067 hartree higher:
24
positions
C 4.324 0.620 2.546
C 2.038 -1.090 2.447
C 0.412 -0.734 0.130
C -1.430 -2.950 -0.189
C -0.245 -5.429 -1.001
O 1.958 -5.611 -1.598
C -1.074 1.756 0.141
C -2.135 2.484 -2.421
N -3.570 4.868 -2.063
H 5.375 0.303 4.214
H 3.777 2.658 2.606
H 5.518 0.383 0.859
H 2.734 -3.027 2.558
H 0.850 -0.719 4.072
H 1.653 -0.681 -1.505
H -2.880 -2.649 -1.553
H -2.357 -3.316 1.585
H -1.455 -7.117 -1.031
H 0.152 3.256 0.760
H -2.614 1.643 1.508
H -0.666 2.581 -3.796
H -3.525 1.055 -3.049
H -4.223 5.456 -3.791
H -2.386 6.315 -1.624

# CS(=O)(=O)CC(=O)OC(=O)CCO

0.0217 hartree higher:
23
positions
C -4.024 -4.121 1.338
S -0.697 -4.115 1.354
O 0.195 -6.617 1.835
O 0.138 -2.063 2.928
C 0.156 -3.354 -1.827
C -0.579 -0.666 -2.432
O -2.697 -0.015 -2.867
O 1.463 0.865 -2.239
C 1.156 3.489 -2.682
O 0.069 4.251 -4.486
C 2.521 5.000 -0.709
C 2.541 3.605 1.906
O -0.141 3.382 2.560
H -4.677 -5.656 0.141
H -4.703 -2.304 0.666
H -4.574 -4.443 3.291
H -0.821 -4.667 -3.068
H 2.186 -3.654 -1.900
H 4.483 5.205 -1.323
H 1.664 6.870 -0.713
H 3.281 5.107 3.256
H 3.479 2.052 1.929
H -0.295 1.638 3.047

Relaxed:
23
positions
C -4.024 -4.121 1.338
S -0.697 -4.115 1.354
O 0.195 -6.617 1.835
O 0.138 -2.063 2.928
C 0.156 -3.354 -1.827
C -0.579 -0.666 -2.432
O -2.697 -0.015 -2.867
O 1.463 0.865 -2.239
C 1.156 3.489 -2.682
O 0.069 4.251 -4.486
C 2.521 5.000 -0.709
C 2.415 3.815 1.902
O -0.141 3.382 2.560
H -4.677 -5.656 0.141
H -4.703 -2.304 0.666
H -4.574 -4.443 3.291
H -0.821 -4.667 -3.068
H 2.186 -3.654 -1.900
H 4.483 5.205 -1.323
H 1.664 6.870 -0.713
H 3.281 5.107 3.256
H 3.479 2.052 1.929
H -0.295 1.638 3.047